Isomers, calculated (isolated molecules, 298.15 K)

C7H13ClN2 (±0.2 kcal/mol):

| isomer | relative enthalpy (kcal/mol) |
| --- | --- |
| C=C[C@H](CN)N/C=C\CCl | 0.3 |
| C=C[C@H](CN)N/C=C/CCl | 0.0 |

C7H10N2OS (±0.5 kcal/mol):

| isomer | relative enthalpy (kcal/mol) |
| --- | --- |
| CC(C)(C)C(=O)c1csnn1 | 39.6 |
| NCN(C=O)Cc1cccs1 | 24.6 |
| CCc1csc(NC(C)=O)n1 | 5.0 |
| CC(C)c1nc(C(N)=O)cs1 | 0.0 |